Calculated geometry of CC(=O)c1cccc(/C=C/N(C)C)c1, C12H15NO (gas phase, Å, at the energy minimum)

29
CC(=O)c1cccc(/C=C/N(C)C)c1 C12H15NO
H 0.873 2.242 0.668
C 1.088 3.799 -1.351
C 0.525 1.396 0.091
C -0.621 -0.824 0.334
C -0.884 -1.982 1.064
H 1.370 0.776 2.543
C -0.333 -2.143 2.336
H 0.902 -1.255 3.849
C 0.736 0.005 2.126
H 0.164 0.606 -1.830
H 2.099 3.675 -0.941
C 1.184 2.396 -3.339
N 0.621 2.609 -2.020
H -2.574 -3.970 2.202
H -1.099 -0.723 -0.630
H 0.739 1.508 -3.782
H -1.209 -4.810 1.478
C 0.473 -1.141 2.863
O -2.219 -2.864 -0.671
H -2.794 -4.860 0.677
C -1.776 -3.013 0.451
C 0.204 0.183 0.841
H 0.960 3.251 -3.974
H 1.098 4.623 -2.060
H 0.414 4.050 -0.535
C -2.113 -4.244 1.254
H 2.271 2.260 -3.308
C 0.434 1.483 -1.252
H -0.533 -3.032 2.916

Rotational constants (GHz): 1.305, 0.318, 0.261